Electron affinities of radicals (computed, gas phase, 298.15 K, from a machine-learned potential, ±2 kJ/mol):

radical: anion; electron affinity (kJ/mol)
- [C]#Cc1ccnc(Cc2ccccc2)n1: [C-]#Cc1ccnc(Cc2ccccc2)n1; 365
- [CH2]C(=O)Oc1cc(CC)on1: [CH2-]C(=O)Oc1cc(CC)on1; 229
- COC(=O)[CH]C(C)Cc1ccccc1: COC(=O)[CH-]C(C)Cc1ccccc1; 172